Computed isomers (gas phase, 298.15 K, machine-learned potential, ±1.4 kJ/mol)

C10H11N3O3

isomer: relative enthalpy (kJ/mol)
CC(=O)N[C@H]1N[C@@H]1c1ccc([N+](=O)[O-])cc1: 8
CC(=O)N[C@H]1N[C@H]1c1ccc([N+](=O)[O-])cc1: 0

C6H7FN2

CC#C[C@](N)(C#N)CF: 196
Fc1cc(C2CC2)n[nH]1: 139
C=CCc1cc(F)n[nH]1: 101
NNc1cccc(F)c1: 77
N#CC[C@H](C#N)CCF: 40
NCc1cncc(F)c1: 20
NCc1ncccc1F: 12
CNc1ncccc1F: 0